Conformers, calculated (gas phase, atoms numbered as in the SMILES, hydrogens last, ±0.1 kcal/mol):

**NCc1cnoc1S(N)(=O)=O**

conformer	shape	energy above the lowest (kcal/mol)
1	H12-N1-C2-C3 -158°; N1-C2-C3-C4 150°; O6-C7-S8-N9 -107°; C7-S8-N9-H17 -55°; hydrogen bond N1-H···O10 2.21 Å; hydrogen bond N9-H···N1 2.22 Å	0.00
2	H12-N1-C2-C3 169°; N1-C2-C3-C4 -101°; O6-C7-S8-N9 51°; C7-S8-N9-H17 64°	1.23
3	H12-N1-C2-C3 -65°; N1-C2-C3-C4 -103°; O6-C7-S8-N9 46°; C7-S8-N9-H17 65°	1.44
4	H12-N1-C2-C3 -170°; N1-C2-C3-C4 100°; O6-C7-S8-N9 -53°; C7-S8-N9-H17 114°	2.21
5	H12-N1-C2-C3 -72°; N1-C2-C3-C4 -97°; O6-C7-S8-N9 -72°; C7-S8-N9-H17 -112°	2.31

**NCc1cnon1**

conformer	shape	energy above the lowest (kcal/mol)
1	H8-N1-C2-C3 171°; N1-C2-C3-C4 -46°	0.00
2	H8-N1-C2-C3 -58°; N1-C2-C3-C4 -179°	0.58

**NCc1cscc1NS(=O)(=O)c1cccc(N)c1**

conformer	shape	energy above the lowest (kcal/mol)
1	H19-N1-C2-C3 -174°; N1-C2-C3-C4 -133°; C6-C7-N8-S9 -71°; C7-N8-S9-O10 -175°; N8-S9-C12-C13 -94°; hydrogen bond N8-H···N1 2.12 Å	0.00
2	H19-N1-C2-C3 -179°; N1-C2-C3-C4 -136°; C6-C7-N8-S9 42°; C7-N8-S9-O10 -55°; N8-S9-C12-C13 -96°; hydrogen bond N8-H···N1 2.05 Å	1.23
3	H19-N1-C2-C3 63°; N1-C2-C3-C4 -138°; C6-C7-N8-S9 43°; C7-N8-S9-O10 -54°; N8-S9-C12-C13 85°; hydrogen bond N8-H···N1 2.04 Å	1.41
4	H19-N1-C2-C3 -179°; N1-C2-C3-C4 -136°; C6-C7-N8-S9 40°; C7-N8-S9-O10 -55°; N8-S9-C12-C13 80°; hydrogen bond N8-H···N1 2.03 Å	1.44
5	H19-N1-C2-C3 -178°; N1-C2-C3-C4 -132°; C6-C7-N8-S9 29°; C7-N8-S9-O10 178°; N8-S9-C12-C13 -95°; hydrogen bond N8-H···N1 2.06 Å	2.04

**NCc1n[nH]c(CSc2cnnc(C(F)(F)F)c2)c1CO**

conformer	shape	energy above the lowest (kcal/mol)
1	H22-N1-C2-C3 -67°; N1-C2-C3-N4 116°; N5-C6-C7-S8 -40°; C6-C7-S8-C9 -57°; C7-S8-C9-C10 -15°; hydrogen bond O21-H···N1 2.05 Å	0.00
2	H22-N1-C2-C3 -178°; N1-C2-C3-N4 -142°; N5-C6-C7-S8 66°; C6-C7-S8-C9 55°; C7-S8-C9-C10 107°; hydrogen bond O21-H···N1 1.92 Å	1.32
3	H22-N1-C2-C3 -176°; N1-C2-C3-N4 -124°; N5-C6-C7-S8 -66°; C6-C7-S8-C9 -58°; C7-S8-C9-C10 -102°	3.36
4	H22-N1-C2-C3 -179°; N1-C2-C3-N4 -119°; N5-C6-C7-S8 -38°; C6-C7-S8-C9 -61°; C7-S8-C9-C10 -18°	3.61
5	H22-N1-C2-C3 180°; N1-C2-C3-N4 -138°; N5-C6-C7-S8 92°; C6-C7-S8-C9 -178°; C7-S8-C9-C10 -4°; hydrogen bond O21-H···N1 1.95 Å	3.89

**NCc1n[nH]c(O)n1**

conformer	shape	energy above the lowest (kcal/mol)
1	H9-N1-C2-C3 -55°; N1-C2-C3-N4 -128°; N5-C6-O7-H14 180°	0.00
2	H9-N1-C2-C3 160°; N1-C2-C3-N4 -23°; N5-C6-O7-H14 180°	0.54
3	H9-N1-C2-C3 56°; N1-C2-C3-N4 121°; N5-C6-O7-H14 4°	4.58
4	H9-N1-C2-C3 57°; N1-C2-C3-N4 -3°; N5-C6-O7-H14 -2°	4.91

**NCc1n[nH]c2c(NN)cccc12**

conformer	shape	energy above the lowest (kcal/mol)
1	H14-N1-C2-C3 56°; N1-C2-C3-N4 2°; C6-C7-N8-N9 -38°; C7-N8-N9-H20 -84°	0.00
2	H14-N1-C2-C3 180°; N1-C2-C3-N4 -127°; C6-C7-N8-N9 -38°; C7-N8-N9-H20 -83°	0.08
3	H14-N1-C2-C3 -57°; N1-C2-C3-N4 -5°; C6-C7-N8-N9 -167°; C7-N8-N9-H20 -82°	1.37
4	H14-N1-C2-C3 -179°; N1-C2-C3-N4 -126°; C6-C7-N8-N9 168°; C7-N8-N9-H20 -35°	1.40
5	H14-N1-C2-C3 56°; N1-C2-C3-N4 -5°; C6-C7-N8-N9 -70°; C7-N8-N9-H20 92°	2.83